Bonds broken and formed (computed, gas phase, 298.15 K, bond dissociation enthalpies in kcal/mol, ±0.5 kcal/mol):

CON1CCC(C(C)=O)CC1 + S (hydrogen sulfide) -> CC(=O)C1CCN(S)CC1 + CO (methanol)
Broken: N-O in CON1CCC(C(C)=O)CC1 56.0, S-H in S (hydrogen sulfide) 90.9
Formed: N-S in CC(=O)C1CCN(S)CC1 63.5, O-H in CO (methanol) 104.7
ΔH = 146.9 - 168.2 = -21.3 kcal/mol